Heats of reaction, computed (gas phase, 298.15 K, ±2 to 5 kJ/mol):

reaction	type	ΔH (kJ/mol)
FC(F)C1=NOCC1 + chlorine, ClCl ⇌ FC(F)C1=NOCC1Cl + hydrogen chloride, Cl	chlorination of a saturated carbon	-108
FC(F)C1=NOCC1 + methane, C ⇌ CC1=NOCC1 + FCF	exchange of groups with methane	15
FC(F)C1=NOCC1 + hydrogen, [H][H] ⇌ FC(F)C1CCON1	hydrogenation of the C=N bond	-58
FC(F)C1=NOCC1 + chlorine, ClCl ⇌ FC(F)C1=NOC(Cl)C1 + hydrogen chloride, Cl	chlorination of a saturated carbon	-131
CS(=O)(=O)c1cc(Cl)n[nH]1 + chlorine, ClCl ⇌ O=S(=O)(CCl)c1cc(Cl)n[nH]1 + hydrogen chloride, Cl	chlorination of a saturated carbon	-95
CS(=O)(=O)c1cc(Cl)n[nH]1 + chlorine, ClCl ⇌ CS(=O)(=O)c1[nH]nc(Cl)c1Cl + hydrogen chloride, Cl	chlorination of the aromatic ring	-102
CS(=O)(=O)c1cc(Cl)n[nH]1 + nitric acid, O[N+](=O)[O-] ⇌ CS(=O)(=O)c1[nH]nc(Cl)c1[N+](=O)[O-] + water, O	nitration of the aromatic ring with nitric acid	-89
C=CCC=CC(=O)C[N+](=O)[O-] + 3 hydrogen, [H][H] ⇌ C=CCC=CC(=O)CN + 2 water, O	reduction of the nitro group with hydrogen	-452
C=CCC=CC(=O)C[N+](=O)[O-] + hydrogen, [H][H] ⇌ CCCC=CC(=O)C[N+](=O)[O-]	hydrogenation of the C=C bond	-129
C=CCC=CC(=O)C[N+](=O)[O-] + hydrogen chloride, Cl ⇌ CC(Cl)CC=CC(=O)C[N+](=O)[O-]	addition of hydrogen chloride to the C=C bond	-74
C=CCC=CC(=O)C[N+](=O)[O-] + hydrogen cyanide, C#N ⇌ C=CCC=CC(O)(C#N)C[N+](=O)[O-]	addition of hydrogen cyanide to the carbonyl group	-41
C=CCC=CC(=O)C[N+](=O)[O-] + methylamine, CN ⇌ C=CCC=CC(C[N+](=O)[O-])=NC + water, O	imine formation with methylamine	-16
C=CCC=CC(=O)C[N+](=O)[O-] + water, O ⇌ C=CCCC(O)C(=O)C[N+](=O)[O-]	addition of water to the C=C bond	-35
C=CCC=CC(=O)C[N+](=O)[O-] + methane, C ⇌ C=CCC=C + CC(=O)C[N+](=O)[O-]	exchange of groups with methane	22
C=CCC=CC(=O)C[N+](=O)[O-] + hydrogen, [H][H] ⇌ C=CCC=CC(O)C[N+](=O)[O-]	hydrogenation of the C=O bond	-72
O=C(c1cccnn1)c1csc(OC(F)(F)F)c1S + nitric acid, O[N+](=O)[O-] ⇌ O=C(c1cccnn1)c1c([N+](=O)[O-])sc(OC(F)(F)F)c1S + water, O	nitration of the aromatic ring with nitric acid	-89
O=C(c1cccnn1)c1csc(OC(F)(F)F)c1S + hydrogen cyanide, C#N ⇌ N#CC(O)(c1cccnn1)c1csc(OC(F)(F)F)c1S	addition of hydrogen cyanide to the carbonyl group	-37
O=C(c1cccnn1)c1csc(OC(F)(F)F)c1S + methane, C ⇌ Cc1cccnn1 + O=Cc1csc(OC(F)(F)F)c1S	exchange of groups with methane	27
O=C(c1cccnn1)c1csc(OC(F)(F)F)c1S + nitric acid, O[N+](=O)[O-] ⇌ O=C(c1csc(OC(F)(F)F)c1S)c1nnccc1[N+](=O)[O-] + water, O	nitration of the aromatic ring with nitric acid	-83
O=C(c1cccnn1)c1csc(OC(F)(F)F)c1S + chlorine, ClCl ⇌ O=C(c1csc(OC(F)(F)F)c1S)c1nnccc1Cl + hydrogen chloride, Cl	chlorination of the aromatic ring	-100
O=C(c1cccnn1)c1csc(OC(F)(F)F)c1S + chlorine, ClCl ⇌ O=C(c1cc(Cl)cnn1)c1csc(OC(F)(F)F)c1S + hydrogen chloride, Cl	chlorination of the aromatic ring	-113
O=C(c1cccnn1)c1csc(OC(F)(F)F)c1S + methylamine, CN ⇌ CN=C(c1cccnn1)c1csc(OC(F)(F)F)c1S + water, O	imine formation with methylamine	-7
O=C(c1cccnn1)c1csc(OC(F)(F)F)c1S + water, O ⇌ OC(O)(c1cccnn1)c1csc(OC(F)(F)F)c1S	hydration of the carbonyl group	-19
COC(O)(F)CSC ⇌ COC(F)=CSC + water, O	loss of water	117
COC(O)(F)CSC + methane, C ⇌ COC(C)(O)F + dimethyl sulfide, CSC	exchange of groups with methane	18
COC(O)(F)CSC + chlorine, ClCl ⇌ CSCC(O)(F)OCCl + hydrogen chloride, Cl	chlorination of a saturated carbon	-122
COC(O)(F)CSC + methane, C ⇌ CCSC + COC(O)F	exchange of groups with methane	41
COC(O)(F)CSC + hydrogen peroxide, OO ⇌ COC(O)(F)CS(C)=O + water, O	oxidation of the sulfur atom with hydrogen peroxide	-222
COC(O)(F)CSC + chlorine, ClCl ⇌ COC(O)(F)CSCCl + hydrogen chloride, Cl	chlorination of a saturated carbon	-101
COc1ccc(C(C)c2ocnc2Sc2nc(C)no2)cn1 + methane, C ⇌ ethane, CC + COc1ccc(Cc2ocnc2Sc2nc(C)no2)cn1	exchange of groups with methane	28
COc1ccc(C(C)c2ocnc2Sc2nc(C)no2)cn1 + nitric acid, O[N+](=O)[O-] ⇌ COc1cc([N+](=O)[O-])c(C(C)c2ocnc2Sc2nc(C)no2)cn1 + water, O	nitration of the aromatic ring with nitric acid	-103
COc1ccc(C(C)c2ocnc2Sc2nc(C)no2)cn1 + chlorine, ClCl ⇌ Cc1noc(Sc2ncoc2C(C)c2ccc(OCCl)nc2)n1 + hydrogen chloride, Cl	chlorination of a saturated carbon	-121
COc1ccc(C(C)c2ocnc2Sc2nc(C)no2)cn1 + chlorine, ClCl ⇌ COc1ccc(C(C)c2oc(Cl)nc2Sc2nc(C)no2)cn1 + hydrogen chloride, Cl	chlorination of the aromatic ring	-99
COc1ccc(C(C)c2ocnc2Sc2nc(C)no2)cn1 + hydrogen peroxide, OO ⇌ COc1ccc(C(C)c2ocnc2S(=O)c2nc(C)no2)cn1 + water, O	oxidation of the sulfur atom with hydrogen peroxide	-160
COc1ccc(C(C)c2ocnc2Sc2nc(C)no2)cn1 + nitric acid, O[N+](=O)[O-] ⇌ COc1ncc(C(C)c2ocnc2Sc2nc(C)no2)cc1[N+](=O)[O-] + water, O	nitration of the aromatic ring with nitric acid	-90
COc1ccc(C(C)c2ocnc2Sc2nc(C)no2)cn1 + chlorine, ClCl ⇌ COc1cc(Cl)c(C(C)c2ocnc2Sc2nc(C)no2)cn1 + hydrogen chloride, Cl	chlorination of the aromatic ring	-119
COc1ccc(C(C)c2ocnc2Sc2nc(C)no2)cn1 + chlorine, ClCl ⇌ COc1ccc(C(C)c2ocnc2Sc2nc(CCl)no2)cn1 + hydrogen chloride, Cl	chlorination of a saturated carbon	-95
C=Cc1cc(C(=O)OC)[nH]n1 + hydrogen, [H][H] ⇌ CCc1cc(C(=O)OC)[nH]n1	hydrogenation of the C=C bond	-117
C=Cc1cc(C(=O)OC)[nH]n1 + chlorine, ClCl ⇌ C=Cc1n[nH]c(C(=O)OC)c1Cl + hydrogen chloride, Cl	chlorination of the aromatic ring	-102
C=Cc1cc(C(=O)OC)[nH]n1 + hydrogen bromide, Br ⇌ COC(=O)c1cc(CCBr)n[nH]1	addition of hydrogen bromide to the C=C bond	-62
C=Cc1cc(C(=O)OC)[nH]n1 + 1,3-butadiene, C=CC=C ⇌ COC(=O)c1cc(C2CC=CCC2)n[nH]1	Diels-Alder reaction with 1,3-butadiene	-157
C=Cc1cc(C(=O)OC)[nH]n1 + chlorine, ClCl ⇌ C=Cc1cc(C(=O)OCCl)[nH]n1 + hydrogen chloride, Cl	chlorination of a saturated carbon	-115
C=Cc1cc(C(=O)OC)[nH]n1 + methane, C ⇌ ethylene, C=C + COC(=O)c1cc(C)n[nH]1	exchange of groups with methane	29
C=Cc1cc(C(=O)OC)[nH]n1 + hydrogen chloride, Cl ⇌ COC(=O)c1cc(CCCl)n[nH]1	addition of hydrogen chloride to the C=C bond	-53
C=Cc1cc(C(=O)OC)[nH]n1 + methane, C ⇌ C=Cc1cc(C)[nH]n1 + methyl formate, COC=O	exchange of groups with methane	38
COc1cc(Cl)[nH]n1 + chlorine, ClCl ⇌ ClCOc1cc(Cl)[nH]n1 + hydrogen chloride, Cl	chlorination of a saturated carbon	-122
COc1cc(Cl)[nH]n1 + chlorine, ClCl ⇌ COc1n[nH]c(Cl)c1Cl + hydrogen chloride, Cl	chlorination of the aromatic ring	-102
COc1cc(Cl)[nH]n1 + nitric acid, O[N+](=O)[O-] ⇌ COc1n[nH]c(Cl)c1[N+](=O)[O-] + water, O	nitration of the aromatic ring with nitric acid	-95
CC(=O)C1CC(C(F)(F)F)C(=O)O1 + methanol, CO ⇌ COC(C)(O)C1CC(C(F)(F)F)C(=O)O1	addition of methanol to the carbonyl group	-49
CC(=O)C1CC(C(F)(F)F)C(=O)O1 + water, O ⇌ CC(O)(O)C1CC(C(F)(F)F)C(=O)O1	hydration of the carbonyl group	-36
CC(=O)C1CC(C(F)(F)F)C(=O)O1 + chlorine, ClCl ⇌ CC(=O)C1(Cl)CC(C(F)(F)F)C(=O)O1 + hydrogen chloride, Cl	chlorination of a saturated carbon	-127
CC(=O)C1CC(C(F)(F)F)C(=O)O1 + methane, C ⇌ CC1CC(C(F)(F)F)C(=O)O1 + acetaldehyde, CC=O	exchange of groups with methane	22
CC(=O)C1CC(C(F)(F)F)C(=O)O1 + hydroxylamine, NO ⇌ CC(=NO)C1CC(C(F)(F)F)C(=O)O1 + water, O	oxime formation	-51
CC(=O)C1CC(C(F)(F)F)C(=O)O1 + methane, C ⇌ CC(=O)C1CC(C)C(=O)O1 + fluoroform, FC(F)F	exchange of groups with methane	14
CC(=O)C1CC(C(F)(F)F)C(=O)O1 + chlorine, ClCl ⇌ CC(=O)C1OC(=O)C(C(F)(F)F)C1Cl + hydrogen chloride, Cl	chlorination of a saturated carbon	-107
CC(=O)C1CC(C(F)(F)F)C(=O)O1 + hydrogen, [H][H] ⇌ CC(O)C1CC(C(F)(F)F)C(=O)O1	hydrogenation of the C=O bond	-77
COCNC1CC1C + chlorine, ClCl ⇌ COCNC1C(C)C1Cl + hydrogen chloride, Cl	chlorination of a saturated carbon	-118
COCNC1CC1C + chlorine, ClCl ⇌ COC(Cl)NC1CC1C + hydrogen chloride, Cl	chlorination of a saturated carbon	-152
COCNC1CC1C + hydrogen, [H][H] ⇌ COCNCC(C)C	opening of the three-membered ring with hydrogen	-147
COCNC1CC1C + hydrogen, [H][H] ⇌ CCCCNCOC	opening of the three-membered ring with hydrogen	-139
CC(=O)CC(O)COP(=O)(O)O ⇌ CC(=O)CC(=O)COP(=O)(O)O + hydrogen, [H][H]	loss of hydrogen from the alcohol	75
CC(=O)CC(O)COP(=O)(O)O + water, O ⇌ CC(=O)CC(O)CO + phosphoric acid, O=P(O)(O)O	hydrolysis of the phosphate	19
CC(=O)CC(O)COP(=O)(O)O ⇌ CC(=O)C=CCOP(=O)(O)O + water, O	loss of water	67
CC(=O)CC(O)COP(=O)(O)O + chlorine, ClCl ⇌ CC(=O)CC(O)(Cl)COP(=O)(O)O + hydrogen chloride, Cl	chlorination of a saturated carbon	-125
CC(=O)CC(O)COP(=O)(O)O + methanol, CO ⇌ COC(C)(O)CC(O)COP(=O)(O)O	addition of methanol to the carbonyl group	-22
CC(=O)CC(O)COP(=O)(O)O + water, O ⇌ CC(O)(O)CC(O)COP(=O)(O)O	hydration of the carbonyl group	-19
CC(=O)CC(O)COP(=O)(O)O ⇌ CC(=O)CC=COP(=O)(O)O + water, O	loss of water	46
CC(=O)CC(O)COP(=O)(O)O + methylamine, CN ⇌ CN=C(C)CC(O)COP(=O)(O)O + water, O	imine formation with methylamine	-15
NC(=O)C1CCCC(C2CC2)C1 + methane, C ⇌ CC1CCCC(C2CC2)C1 + formamide, NC=O	exchange of groups with methane	33
NC(=O)C1CCCC(C2CC2)C1 + chlorine, ClCl ⇌ NC(=O)C1(Cl)CCCC(C2CC2)C1 + hydrogen chloride, Cl	chlorination of a saturated carbon	-137
NC(=O)C1CCCC(C2CC2)C1 + hydrogen, [H][H] ⇌ CC(C)C1CCCC(C(N)=O)C1	opening of the three-membered ring with hydrogen	-149
NC(=O)C1CCCC(C2CC2)C1 + water, O ⇌ ammonia, N + O=C(O)C1CCCC(C2CC2)C1	hydrolysis of the C(=O)-N bond	2
NC(=O)C1CCCC(C2CC2)C1 + hydrogen, [H][H] ⇌ CCCC1CCCC(C(N)=O)C1	opening of the three-membered ring with hydrogen	-147
NC(=O)C1CCCC(C2CC2)C1 + chlorine, ClCl ⇌ NC(=O)C1CCCC(C2(Cl)CC2)C1 + hydrogen chloride, Cl	chlorination of a saturated carbon	-127